**Reaction thermochemistry, computed (gas phase, 298.15 K, from a machine-learned potential, ±0.02 eV)**

reaction: type, ΔH (eV), ΔG (eV), log10 K
CC(C)C1CCSC1 + methane (C) → CC1CCSC1 + propane (CCC): exchange of groups with methane, 0.165, 0.085, -1.4
C=CCSC[N+](=O)[O-] + water (O) → O=[N+]([O-])CSCCCO: addition of water to the C=C bond, -0.316, 0.187, -3.2
C=C(O)C1CC1 + bromine (BrBr) → OC(Br)(CBr)C1CC1: addition of bromine to the C=C bond, -1.200, -0.696, 11.8
NCCNC(=O)C(N)S + methane (C) → ethylamine (CCN) + CNC(=O)C(N)S: exchange of groups with methane, 0.253, 0.125, -2.1
CC(=O)COCN + methane (C) → acetone (CC(C)=O) + COCN: exchange of groups with methane, 0.136, 0.050, -0.8
NCc1nc(CO)co1 + methane (C) → methylamine (CN) + Cc1nc(CO)co1: exchange of groups with methane, 0.144, 0.063, -1.1